Calculated positions (nm), relaxed positions (nm), forces (kJ/mol/nm, ±9) and work on the way back, half of force times distance (kJ/mol), a distorted molecule. Atoms in the order of the SMILES, hydrogens last

## C#C[C@@H](C=C)OC/C=C/c1cccs1

C1: at (-0.2382, 0.2461, 0.1487); relaxed (-0.2303, 0.2420, 0.1452); force (3839, -3615, -9184); work (38.6)
C2: at (-0.1864, 0.1984, 0.0287); relaxed (-0.1920, 0.1963, 0.0404); force (-6951, 6267, 15077); work (101.1)
C3: at (-0.1559, 0.1568, -0.0922); relaxed (-0.1448, 0.1392, -0.0872); force (4424, -6611, 511); work (84.0)
C4: at (-0.2432, 0.1623, -0.1971); relaxed (-0.2485, 0.1576, -0.1944); force (-4523, -1709, 2614); work (19.5)
C5: at (-0.2215, 0.2041, -0.3123); relaxed (-0.2254, 0.2163, -0.3113); force (-1165, 5023, -7705); work (29.1)
O6: at (-0.0296, 0.1968, -0.1165); relaxed (-0.0235, 0.1977, -0.1292); force (2178, 1380, -2477); work (23.0)
C7: at (0.0699, 0.1741, -0.0258); relaxed (0.0847, 0.1753, -0.0393); force (5198, -935, -1456); work (47.7)
C8: at (0.1275, 0.0079, -0.0222); relaxed (0.1220, 0.0309, -0.0299); force (-1252, 8929, -7060); work (133.3)
C9: at (0.1198, -0.0509, 0.0857); relaxed (0.1160, -0.0382, 0.0846); force (-1079, -206, 5358); work (-2.2)
C10: at (0.1515, -0.1790, 0.1070); relaxed (0.1509, -0.1780, 0.1025); force (1071, -6160, 2717); work (-9.5)
C11: at (0.1430, -0.2600, 0.2372); relaxed (0.1420, -0.2498, 0.2192); force (8942, -5553, -19984); work (147.1)
C12: at (0.1702, -0.3815, 0.2056); relaxed (0.1825, -0.3852, 0.2047); force (3422, -6381, -3440); work (34.4)
C13: at (0.2219, -0.4217, 0.0507); relaxed (0.2215, -0.4140, 0.0771); force (-1359, -109, 6105); work (80.4)
S14: at (0.1961, -0.2766, -0.0227); relaxed (0.2096, -0.2774, -0.0256); force (794, 101, -1477); work (7.5)
H15: at (-0.2612, 0.2910, 0.2417); relaxed (-0.2647, 0.2832, 0.2368); force (7, 41, 301); work (-0.9)
H16: at (-0.1458, 0.0315, -0.0636); relaxed (-0.1303, 0.0317, -0.0709); force (-277, 1997, -874); work (1.2)
H17: at (-0.3409, 0.1283, -0.1606); relaxed (-0.3465, 0.1184, -0.1699); force (103, 37, -668); work (2.6)
H18: at (-0.1306, 0.2673, -0.3390); relaxed (-0.1280, 0.2560, -0.3353); force (-1021, -1447, 254); work (7.3)
H19: at (-0.3215, 0.2303, -0.3857); relaxed (-0.3044, 0.2256, -0.3843); force (2990, -1216, 1842); work (29.7)
H20: at (0.1649, 0.2500, -0.0572); relaxed (0.1666, 0.2340, -0.0803); force (-2168, -2249, 0); work (16.1)
H21: at (0.0612, 0.2173, 0.0695); relaxed (0.0601, 0.2144, 0.0599); force (-1177, -186, 1699); work (-7.2)
H22: at (0.1642, -0.0146, -0.1223); relaxed (0.1538, -0.0173, -0.1219); force (-152, -616, 513); work (1.7)
H23: at (0.0894, 0.0010, 0.1737); relaxed (0.0819, 0.0123, 0.1744); force (-476, 520, 469); work (4.9)
H24: at (0.1052, -0.2179, 0.2943); relaxed (0.1074, -0.2062, 0.3117); force (-9903, 10897, 16890); work (199.8)
H25: at (0.1922, -0.4619, 0.2715); relaxed (0.1826, -0.4574, 0.2847); force (-431, -534, 652); work (5.2)
H26: at (0.2731, -0.5255, 0.0431); relaxed (0.2569, -0.5078, 0.0379); force (-1036, 2333, -677); work (30.8)

Sum of the work: 1025.3 kJ/mol. Energy above the relaxed shape: 1059.1 kJ/mol